Conformers, computed (gas phase, atoms numbered as in the SMILES, hydrogens last, machine-learned potential, ±0.1 kcal/mol)

**CO[C@@H](Cc1cccc2cc(Cl)[nH]c12)C[C@@H]1CCCS[C@@H](C)O1**

| conformer | shape | ΔE (kcal/mol) |
| --- | --- | --- |
| 1 | C1-O2-C3-C4 165°; O2-C3-C4-C5 84°; C3-C4-C5-C6 128°; O2-C3-C15-C16 -175°; C3-C15-C16-C17 -63°; hydrogen bond N13-H···O2 1.90 Å | 0.00 |
| 2 | C1-O2-C3-C4 91°; O2-C3-C4-C5 82°; C3-C4-C5-C6 123°; O2-C3-C15-C16 62°; C3-C15-C16-C17 180°; hydrogen bond N13-H···O2 1.90 Å | 0.33 |
| 3 | C1-O2-C3-C4 87°; O2-C3-C4-C5 81°; C3-C4-C5-C6 125°; O2-C3-C15-C16 65°; C3-C15-C16-C17 -174°; hydrogen bond N13-H···O2 1.89 Å | 1.81 |
| 4 | C1-O2-C3-C4 155°; O2-C3-C4-C5 -84°; C3-C4-C5-C6 -112°; O2-C3-C15-C16 161°; C3-C15-C16-C17 -77°; hydrogen bond N13-H···O2 2.02 Å | 2.71 |
| 5 | C1-O2-C3-C4 113°; O2-C3-C4-C5 -65°; C3-C4-C5-C6 -103°; O2-C3-C15-C16 61°; C3-C15-C16-C17 -87°; hydrogen bond N13-H···O2 2.16 Å | 3.17 |

**CO[C@@H](Cc1cccc2cc(Cl)[nH]c12)C[C@H]1CCCS[C@@H](C)O1**

| conformer | shape | ΔE (kcal/mol) |
| --- | --- | --- |
| 1 | C1-O2-C3-C4 154°; O2-C3-C4-C5 -75°; C3-C4-C5-C6 -109°; O2-C3-C15-C16 159°; C3-C15-C16-C17 168°; hydrogen bond N13-H···O2 2.01 Å | 0.00 |
| 2 | C1-O2-C3-C4 91°; O2-C3-C4-C5 -79°; C3-C4-C5-C6 111°; O2-C3-C15-C16 146°; C3-C15-C16-C17 -75°; hydrogen bond N13-H···O23 2.13 Å | 0.06 |
| 3 | C1-O2-C3-C4 103°; O2-C3-C4-C5 -69°; C3-C4-C5-C6 107°; O2-C3-C15-C16 -176°; C3-C15-C16-C17 -172° | 0.10 |
| 4 | C1-O2-C3-C4 162°; O2-C3-C4-C5 -79°; C3-C4-C5-C6 -110°; O2-C3-C15-C16 -46°; C3-C15-C16-C17 173°; hydrogen bond N13-H···O2 2.01 Å | 0.55 |
| 5 | C1-O2-C3-C4 118°; O2-C3-C4-C5 -67°; C3-C4-C5-C6 -105°; O2-C3-C15-C16 60°; C3-C15-C16-C17 72°; hydrogen bond N13-H···O2 2.14 Å | 1.08 |

**NC[C@@H]1C[C@@H]2CC[C@@](N)(CNc3cccnc3S)[C@@H](/C=N\O)[C@H]12**

| conformer | shape | ΔE (kcal/mol) |
| --- | --- | --- |
| 1 | H24-N1-C2-C3 -79°; N1-C2-C3-C4 -179°; C7-C8-N9-H36 -51°; C7-C8-C10-N11 -58°; C8-C10-N11-C12 -179° | 0.00 |
| 2 | H24-N1-C2-C3 -66°; N1-C2-C3-C4 -64°; C7-C8-N9-H36 -50°; C7-C8-C10-N11 -61°; C8-C10-N11-C12 112° | 2.19 |
| 3 | H24-N1-C2-C3 -87°; N1-C2-C3-C4 -174°; C7-C8-N9-H36 -48°; C7-C8-C10-N11 -56°; C8-C10-N11-C12 -176° | 4.28 |
| 4 | H24-N1-C2-C3 59°; N1-C2-C3-C4 -65°; C7-C8-N9-H36 97°; C7-C8-C10-N11 -58°; C8-C10-N11-C12 -174°; hydrogen bond O22-H···N9 1.79 Å | 6.11 |
| 5 | H24-N1-C2-C3 -179°; N1-C2-C3-C4 -68°; C7-C8-N9-H36 49°; C7-C8-C10-N11 65°; C8-C10-N11-C12 -178° | 7.94 |

**NC[C@@H]1C[C@@H]2CC[C@@](N)(CNc3cccnc3S)[C@H](/C=N\O)[C@H]12**

| conformer | shape | ΔE (kcal/mol) |
| --- | --- | --- |
| 1 | H24-N1-C2-C3 -176°; N1-C2-C3-C4 -177°; C7-C8-N9-H36 67°; C7-C8-C10-N11 -69°; C8-C10-N11-C12 -88°; C4 on C5 equatorial; N9 on C8 axial; C10 on C8 equatorial; C20 on C19 equatorial; C3 on C23 axial | 0.00 |
| 2 | H24-N1-C2-C3 -66°; N1-C2-C3-C4 -66°; C7-C8-N9-H36 48°; C7-C8-C10-N11 -174°; C8-C10-N11-C12 162°; hydrogen bond N11-H···O22 2.26 Å | 1.02 |
| 3 | H24-N1-C2-C3 162°; N1-C2-C3-C4 163°; C7-C8-N9-H36 63°; C7-C8-C10-N11 -171°; C8-C10-N11-C12 99° | 2.10 |
| 4 | H24-N1-C2-C3 -66°; N1-C2-C3-C4 -70°; C7-C8-N9-H36 -50°; C7-C8-C10-N11 70°; C8-C10-N11-C12 176° | 2.98 |
| 5 | H24-N1-C2-C3 59°; N1-C2-C3-C4 -62°; C7-C8-N9-H36 164°; C7-C8-C10-N11 -178°; C8-C10-N11-C12 175°; hydrogen bond N11-H···O22 2.12 Å | 3.27 |